Geometry, calculated (gas phase, Å, at the energy minimum):

NC(=O)n1nnnc1C(=O)[C@H]1CCC[C@H]2CC[C@@H]21, C11H15N5O2

Rotational constants (GHz): 0.747, 0.295, 0.280

33
C11H15N5O2
H -2.87 2.83 -1.19
N 1.96 -2.07 1.03
H 0.68 1.58 -2.13
N 2.13 -0.34 2.31
C 0.57 2.13 -1.19
N 2.20 -2.52 2.28
H -1.83 1.80 0.84
H 2.28 -4.48 1.13
H -3.57 0.05 0.96
N 2.30 -1.49 3.03
C -1.39 -0.64 0.82
H -0.73 3.63 -0.35
H -0.66 3.64 -2.10
C 1.79 0.20 -0.11
C 1.62 -2.96 -0.05
H -0.69 -0.17 -1.15
O 2.61 0.15 -0.99
C -1.92 1.21 -0.08
H -1.22 -1.71 0.71
O 1.10 -2.52 -1.04
H -2.09 1.60 -2.19
H -1.23 -0.34 1.86
C 0.60 1.11 -0.05
C -2.73 -0.05 0.27
C -0.71 2.98 -1.23
N 1.94 -4.23 0.22
H 1.66 -4.93 -0.44
H 0.62 1.60 0.93
C -0.69 0.31 -0.17
C 1.92 -0.73 1.07
H 1.44 2.79 -1.12
H -3.05 -0.59 -0.62
C -2.01 2.16 -1.25

NC(=O)n1nnnc1[C@H](O)OC(F)(F)F, C4H4F3N5O3

Rotational constants (GHz): 1.053, 0.400, 0.347

19
C4H4F3N5O3
C -0.09 -0.41 1.27
O -0.26 -1.37 -1.62
F -3.36 0.77 1.45
N 1.11 0.31 -0.88
N 0.86 -0.10 -3.13
H 0.14 -0.22 2.32
F -2.49 -0.88 2.53
C -2.24 0.29 1.94
N 2.10 1.20 -1.18
F -1.80 1.11 2.89
H 0.51 -0.63 -3.91
C 0.92 0.35 0.46
H 1.53 0.63 -3.27
N 2.48 1.71 -0.07
O -1.35 0.18 0.93
O -0.08 -1.77 1.08
H -0.25 -1.92 0.13
C 0.50 -0.47 -1.91
N 1.76 1.21 0.97